## Calculated conformers of O=C(Oc1conn1)c1c(C(F)(F)F)ccc2ccccc12 (isolated molecules, atoms numbered as in the SMILES, hydrogens last, ±0.1 kcal/mol)

conformer	shape	energy above the lowest (kcal/mol)
1	O1-C2-O3-C4 -6°; C2-O3-C4-C5 -2°; O1-C2-C9-C10 119°; C9-C10-C11-F12 -151°	0.00
2	O1-C2-O3-C4 1°; C2-O3-C4-C5 2°; O1-C2-C9-C10 -75°; C9-C10-C11-F12 -153°	0.38
3	O1-C2-O3-C4 -4°; C2-O3-C4-C5 105°; O1-C2-C9-C10 77°; C9-C10-C11-F12 -87°	3.36